**Deprotonation enthalpies (calculated, isolated molecules, 298.15 K, from a machine-learned potential, ±1.9 kJ/mol)**

NCc1cc[nH]c1

ion formed: atom, deprotonation enthalpy (kJ/mol)
NCc1cc[n-]c1: N, 1487
[NH-]Cc1cc[nH]c1: N, 1669

NCc1ccc(NO)o1

NCc1ccc([N-]O)o1: N, 1488
NCc1ccc(N[O-])o1: O, 1516
[NH-]Cc1ccc(NO)o1: N, 1635

NCc1cnc(O)[nH]1

NCc1cnc([O-])[nH]1: O, 1441
NCc1cnc(O)[n-]1: N, 1444

NCc1cnn[nH]1

NCc1cnn[n-]1: N, 1424
[NH-]Cc1cnn[nH]1: N, 1569